Distorted molecules, calculated positions (Å) and forces (eV/Å, ±0.009). Atoms in the order of the SMILES, hydrogens last

C#CCC(=O)C(=O)O:

Energy above the relaxed shape: 0.37 eV

atom x y z Fx Fy Fz
C1 -0.68 -2.68 1.18 -0.02 -0.06 0.20
C2 -0.19 -1.60 1.02 -0.42 -0.86 -0.10
C3 0.44 -0.35 0.71 0.42 0.82 0.49
C4 -0.18 0.41 -0.42 1.07 0.12 -1.32
O5 -1.05 0.01 -1.14 -0.65 -0.21 0.05
C6 0.51 1.75 -0.83 -0.21 0.71 1.90
O7 1.40 2.20 -0.12 -1.43 -0.32 -2.08
O8 -0.18 2.36 -1.84 4.15 2.22 2.39
H9 -1.11 -3.64 1.40 0.05 0.21 -0.09
H10 0.44 0.32 1.58 0.08 -0.05 0.03
H11 1.51 -0.50 0.49 -0.21 0.16 -0.10
H12 -0.76 1.73 -2.12 -2.82 -2.75 -1.38

COc1ccc([SiH2]CS)cc1:

Energy above the relaxed shape: 0.37 eV

atom x y z Fx Fy Fz
C1 -2.35 3.32 -0.49 -0.01 0.03 0.01
O2 -1.36 2.96 0.46 -0.04 -0.02 -0.05
C3 -0.65 1.83 0.22 -0.25 0.36 0.03
C4 0.33 1.51 1.16 -1.71 1.66 -0.47
C5 1.03 0.41 0.92 4.66 -1.49 4.36
C6 0.93 -0.47 -0.11 -0.86 -0.69 -1.81
Si7 1.96 -2.01 -0.30 0.07 0.03 0.11
C8 1.23 -3.42 0.70 0.00 0.00 0.02
S9 -0.48 -3.78 0.23 0.00 -0.01 -0.01
C10 -0.06 -0.14 -1.03 -0.16 -0.20 -0.41
C11 -0.85 1.00 -0.88 0.01 -0.04 -0.04
H12 -1.91 3.48 -1.47 0.00 0.00 0.00
H13 -2.78 4.25 -0.13 -0.01 -0.01 -0.01
H14 -3.12 2.56 -0.55 0.00 0.00 0.00
H15 0.47 2.18 2.00 0.13 -0.17 -0.01
H16 1.87 0.17 1.73 -1.73 0.49 -1.64
H17 1.99 -2.41 -1.72 -0.03 0.03 0.01
H18 3.33 -1.75 0.18 -0.01 0.00 -0.01
H19 1.79 -4.34 0.49 -0.01 0.02 0.00
H20 1.30 -3.24 1.77 0.00 0.00 -0.03
H21 -0.93 -2.52 0.28 0.00 0.01 0.00
H22 -0.22 -0.77 -1.89 -0.05 0.01 -0.07
H23 -1.61 1.22 -1.62 0.01 0.00 0.00

O=[N+]([O-])CC[C@@H](Cl)OC(F)(F)F:

Energy above the relaxed shape: 5.55 eV

atom x y z Fx Fy Fz
O1 1.06 -0.27 -3.02 -1.72 -0.54 2.87
N2 0.56 -0.71 -1.91 3.13 -1.06 -4.30
O3 -0.37 -1.51 -1.86 0.30 1.13 0.15
C4 1.57 -0.55 -0.61 -11.13 5.00 -1.53
C5 0.64 -1.16 0.35 8.95 2.10 5.00
C6 -0.40 -0.47 0.96 -8.23 1.94 -5.11
Cl7 -1.06 -1.24 2.35 -0.15 -0.39 0.67
O8 -0.31 0.89 1.15 1.08 5.31 0.85
C9 -1.16 1.94 0.67 -2.51 -2.57 0.55
F10 -1.15 1.83 -0.76 -0.45 1.19 3.93
F11 -0.93 3.24 1.14 0.27 -4.30 -1.82
F12 -2.56 1.65 1.22 3.99 0.92 -2.29
H13 2.41 -0.83 -0.94 6.14 -2.78 -1.79
H14 1.43 0.59 -0.70 0.97 -1.44 1.27
H15 0.45 -2.16 0.40 -0.13 -2.74 -0.46
H16 1.47 -0.90 1.24 -1.12 -1.60 -0.88
H17 -1.18 -0.52 -0.01 0.62 -0.18 2.86

C=CCCN(C=O)CC:

Energy above the relaxed shape: 4.18 eV

atom x y z Fx Fy Fz
C1 0.80 -2.53 -0.86 -3.12 -2.87 -2.37
C2 1.51 -1.43 -0.92 -8.34 2.25 -5.34
C3 0.77 -0.07 -1.66 7.31 -7.69 -6.22
C4 0.46 0.80 -0.70 -2.21 9.79 2.05
N5 -0.68 0.46 0.07 -0.61 0.39 0.65
C6 -1.95 0.52 -0.39 3.25 2.57 -7.43
O7 -2.10 0.91 -1.66 -0.43 -1.78 5.45
C8 -0.42 0.20 1.44 -3.21 -1.51 1.17
C9 -0.24 1.36 2.37 -0.82 1.59 0.60
H10 -0.31 -2.77 -1.50 3.41 1.10 2.00
H11 1.25 -3.45 -0.48 -0.34 0.17 0.33
H12 2.26 -1.36 -0.37 6.44 1.03 3.90
H13 0.03 -0.47 -2.38 -0.09 0.44 0.97
H14 1.72 0.24 -2.45 -2.59 -0.17 2.34
H15 0.14 1.86 -1.29 0.50 -2.29 1.33
H16 1.28 1.24 -0.06 -0.80 -1.24 -0.47
H17 -2.65 0.27 0.31 -2.09 -0.53 1.21
H18 0.39 -0.48 1.45 0.76 -0.78 0.52
H19 -1.39 -0.32 1.79 1.64 0.24 -0.08
H20 0.00 1.02 3.39 -0.46 0.04 -0.41
H21 -1.16 2.06 2.38 1.43 -1.22 0.08
H22 0.61 1.95 2.08 0.39 0.47 -0.28